Bond dissociation enthalpy by substituent (computed, gas phase, 298.15 K, ±3 kJ/mol):

| substituent | molecule | product | bond dissociation enthalpy (kJ/mol) |
| --- | --- | --- | --- |
| formyl | O=CCNS(=O)(=O)c1cccc([N+](=O)[O-])c1 | [NH]CC=O + O=[N+]([O-])c1cccc([S](=O)=O)c1 | 316 |
| acetyl | CC(=O)CNS(=O)(=O)c1cccc([N+](=O)[O-])c1 | CC(=O)C[NH] + O=[N+]([O-])c1cccc([S](=O)=O)c1 | 322 |
| vinyl | C=CCNS(=O)(=O)c1cccc([N+](=O)[O-])c1 | C=CC[NH] + O=[N+]([O-])c1cccc([S](=O)=O)c1 | 318 |
| acetoxy | CC(=O)OCNS(=O)(=O)c1cccc([N+](=O)[O-])c1 | CC(=O)OC[NH] + O=[N+]([O-])c1cccc([S](=O)=O)c1 | 320 |
| fluoro | O=[N+]([O-])c1cccc(S(=O)(=O)NCF)c1 | O=[N+]([O-])c1cccc([S](=O)=O)c1 + [NH]CF | 313 |
| hydroxy | O=[N+]([O-])c1cccc(S(=O)(=O)NCO)c1 | O=[N+]([O-])c1cccc([S](=O)=O)c1 + [NH]CO | 320 |
| chloro | O=[N+]([O-])c1cccc(S(=O)(=O)NCCl)c1 | O=[N+]([O-])c1cccc([S](=O)=O)c1 + [NH]CCl | 314 |
| aminomethyl | NCCNS(=O)(=O)c1cccc([N+](=O)[O-])c1 | [NH]CCN + O=[N+]([O-])c1cccc([S](=O)=O)c1 | 322 |